Geometry (computed, gas phase, Å, at the energy minimum)

21
C9H11N
C -0.86 0.27 -0.69
H 0.27 4.12 1.17
H 1.66 -0.30 1.48
H -0.97 4.15 0.06
C -0.78 -2.68 -0.89
C 0.14 -0.46 -0.03
H -1.84 2.15 -0.97
H -1.03 -2.34 -1.90
H 1.30 2.07 1.93
H -0.52 -3.73 -0.95
H -1.48 -0.22 -1.42
N -0.52 3.63 0.80
H -1.67 -2.56 -0.28
C 0.91 0.23 0.92
C 0.70 1.57 1.18
C -0.28 2.29 0.50
C -1.06 1.62 -0.44
H 1.69 -3.53 -0.31
H 2.41 -1.93 0.25
C 0.37 -1.89 -0.32
C 1.56 -2.48 -0.11
SMILES: C=C(C)c1ccc(N)cc1

29
C8H16O3P2
C 1.70 -2.26 1.14
C 2.65 -0.34 -0.77
H 3.22 1.18 1.81
H -2.58 2.27 1.14
O -0.11 -1.82 -0.32
C -2.57 1.30 0.63
H 1.80 -2.62 2.16
H -3.53 1.15 0.13
H 1.52 0.68 1.71
P -1.16 1.26 -0.54
C -1.45 -1.49 -0.55
H 2.56 0.04 2.99
H 3.40 0.41 -1.03
H -1.74 3.44 -1.42
C 0.33 -1.70 0.98
P 3.08 -1.03 0.87
H -2.80 2.20 -2.12
C 2.53 0.35 1.94
C -1.78 2.42 -1.82
H -2.43 0.53 1.39
H -1.13 2.38 -2.69
H 2.69 -1.13 -1.52
H 1.66 0.13 -0.78
H 1.86 -3.08 0.45
H -0.88 -0.41 -2.27
O -0.31 -1.13 1.82
C -1.59 -0.32 -1.45
O -2.33 -2.13 -0.06
H -2.61 -0.27 -1.82
SMILES: CP(C)CC(=O)OC(=O)CP(C)C

19
C8H8ClNO
C 0.22 -0.37 3.43
H 0.92 -0.21 -3.37
H -0.68 -0.98 -3.34
C 0.09 -0.20 0.69
C -0.51 0.87 -1.43
H 0.27 -0.48 4.51
C -0.14 -0.06 -3.55
H 0.35 -1.06 -1.30
N 0.09 -1.50 2.73
H 0.37 1.91 0.96
C 0.01 -0.18 -0.77
H 0.43 1.77 3.44
C 0.03 -1.40 1.42
H -0.92 1.73 -0.92
Cl -0.15 -2.90 0.57
H -0.30 0.23 -4.59
C 0.26 0.95 1.45
O -0.63 1.01 -2.76
C 0.31 0.88 2.84
SMILES: CO/C=C/c1cccnc1Cl

19
C7H8O2S2
H -0.43 2.15 -4.14
H 0.06 2.56 -2.47
H -0.88 -0.93 4.19
H -1.40 0.12 -0.73
C 0.73 -0.17 -0.18
C 0.41 -2.27 3.10
O 1.36 0.15 -3.04
S -0.10 0.23 -2.83
H -1.63 2.06 -2.81
C -0.33 -1.14 3.28
O 0.38 1.22 -0.31
C -0.37 0.26 -1.04
H 0.57 -3.08 3.79
S 1.17 -2.29 1.57
C -0.58 1.94 -3.08
C 0.48 -0.77 1.14
H -0.80 0.68 2.09
H 1.66 -0.43 -0.68
C -0.30 -0.28 2.15
SMILES: C[S@@](=O)[C@@H]1O[C@H]1c1cccs1